Enthalpies of isomers of C7H8O5, calculated (isolated molecules, 298.15 K, machine-learned potential, ±0.01 eV)

isomer	ΔH relative to the lowest isomer listed (eV)
O=C(O)COC(=O)/C=C\[C@@H]1CO1	0.040
O=C(O)COC(=O)/C=C/[C@@H]1CO1	0.000